**Bonds broken and formed (calculated, gas phase, 298.15 K, bond dissociation enthalpies in kcal/mol, ±0.6 kcal/mol)**

CC(=O)C1CCCC(C(=O)O)N1 + N → CN + O=CC1CCCC(C(=O)O)N1; broken C-C in CC(=O)C1CCCC(C(=O)O)N1 84.7, N-H in N 107.2; formed C-N in CN 84.2, C-H in O=CC1CCCC(C(=O)O)N1 88.8; ΔH 191.9 - 173.0 = 18.9 kcal/mol